Relaxed molecules: computed positions (Å); atoms in no particular order

18
C8H4F3NO2
H -0.024 -0.017 2.651
F -1.846 3.399 -1.197
C -0.458 0.952 0.211
C -1.724 2.182 -1.710
O 0.558 1.486 -1.909
O -1.071 1.601 1.029
C -0.424 1.499 -1.219
C 1.057 -1.827 2.199
C 0.400 -0.648 1.884
C 0.835 -1.129 -0.422
F -1.710 2.280 -3.030
H 0.786 -0.898 -1.475
C 0.287 -0.288 0.541
H 1.164 -2.133 3.231
N 1.585 -2.648 1.284
C 1.467 -2.293 0.004
F -2.781 1.455 -1.353
H 1.899 -2.972 -0.719

Bonds of each atom but hydrogen, with their lengths:
F2: C4 1.326
C3: O6 1.211, C7 1.531, C13 1.484
C4: F2 1.326, C7 1.548, F11 1.324, F17 1.332
O5: C7 1.200
O6: C3 1.211
C7: C3 1.531, C4 1.548, O5 1.200
C8: C9 1.386, H14 1.082, N15 1.338
C9: H1 1.080, C8 1.386, C13 1.395
C10: H12 1.079, C13 1.391, C16 1.391
F11: C4 1.324
C13: C3 1.484, C9 1.395, C10 1.391
N15: C8 1.338, C16 1.334
C16: C10 1.391, N15 1.334, H18 1.082
F17: C4 1.332

Double bonds: C3=O6, O5=C7
Aromatic bonds: C8:C9, C8:N15, C9:C13, C10:C13, C10:C16, N15:C16

SMILES: O=C(C(=O)C(F)(F)F)c1ccncc1

Atoms in the order of the SMILES: O6, C3, C7, O5, C4, F17, F2, F11, C13, C10, C16, N15, C8, C9


21
C7H11NO2
C 1.103 -0.001 1.081
H 1.511 0.467 1.980
H 1.845 -0.638 0.602
O -0.005 -0.727 1.513
C 0.703 -2.785 -1.216
C 0.290 -2.637 0.042
C -0.604 2.744 -0.587
H -0.892 1.545 1.183
H 1.334 -3.612 -1.511
C -0.071 1.981 0.612
H 0.487 2.662 1.263
H 0.406 -2.082 -1.983
N -2.087 1.180 -2.073
O 0.780 0.969 0.117
H 0.226 3.123 -1.181
H 0.599 -3.341 0.807
H -1.514 -1.910 0.930
H -0.875 -0.895 -0.372
C -1.430 1.882 -1.431
H -1.203 3.593 -0.257
C -0.603 -1.522 0.480

Bonds of each atom but hydrogen, with their lengths:
C1: H2 1.093, H3 1.089, O4 1.393, O14 1.405
O4: C1 1.393, C21 1.434
C5: C6 1.332, H9 1.081, H12 1.082
C6: C5 1.332, H16 1.085, C21 1.494
C7: C10 1.518, H15 1.089, C19 1.462, H20 1.090
C10: C7 1.518, H8 1.091, H11 1.095, O14 1.412
N13: C19 1.156
O14: C1 1.405, C10 1.412
C19: C7 1.462, N13 1.156
C21: O4 1.434, C6 1.494, H17 1.088, H18 1.092

Double bond: C5=C6
Triple bond: N13#C19

SMILES: C=CCOCOCCC#N

Atoms in the order of the SMILES: C5, C6, C21, O4, C1, O14, C10, C7, C19, N13


26
C12H9F3OS
H 3.771 0.263 -1.951
H -1.929 0.410 -0.692
H 2.608 0.438 0.400
C -2.485 0.211 1.363
C 2.153 -0.374 -4.244
H 1.244 -0.519 2.032
C -1.580 0.206 0.311
H 3.233 -0.277 -4.373
H 1.610 1.420 -4.751
F -2.947 1.198 4.446
C 0.741 -0.055 -0.567
F -4.264 -0.160 3.421
C 2.090 0.183 -0.513
H -0.353 -0.476 3.904
C -0.694 -0.278 2.898
H 1.863 -1.365 -4.589
C -0.224 -0.045 0.535
F -2.722 -0.921 4.721
C -2.041 -0.029 2.656
C -2.998 0.018 3.809
O 1.447 0.532 -5.077
H -3.532 0.403 1.176
S 0.245 -0.387 -2.186
C 2.716 0.103 -1.783
C 0.204 -0.293 1.845
C 1.844 -0.203 -2.792

Bonds of each atom but hydrogen, with their lengths:
C4: C7 1.388, C19 1.388, H22 1.081
C5: H8 1.092, H16 1.089, O21 1.419, C26 1.494
C7: H2 1.081, C4 1.388, C17 1.397
F10: C20 1.342
C11: C13 1.371, C17 1.465, S23 1.726
F12: C20 1.336
C13: H3 1.080, C11 1.371, C24 1.418
C15: H14 1.081, C19 1.391, C25 1.384
C17: C7 1.397, C11 1.465, C25 1.400
F18: C20 1.338
C19: C4 1.388, C15 1.391, C20 1.499
C20: F10 1.342, F12 1.336, F18 1.338, C19 1.499
O21: C5 1.419, H9 0.960
S23: C11 1.726, C26 1.720
C24: H1 1.080, C13 1.418, C26 1.368
C25: H6 1.081, C15 1.384, C17 1.400
C26: C5 1.494, S23 1.720, C24 1.368

Aromatic bonds: C4:C7, C4:C19, C7:C17, C11:C13, C11:S23, C13:C24, C15:C19, C15:C25, C17:C25, S23:C26, C24:C26

SMILES: OCc1ccc(-c2ccc(C(F)(F)F)cc2)s1

Atoms in the order of the SMILES: O21, C5, C26, C24, C13, C11, C17, C7, C4, C19, C20, F12, F10, F18, C15, C25, S23


25
C6H15FO2Si
H 2.239 0.780 -2.261
H -0.445 -0.781 -1.785
H 2.731 2.037 -1.127
H -0.650 1.952 1.483
F -0.833 -3.468 2.814
H 2.716 0.346 -0.619
C 2.193 1.093 -1.216
O 0.298 -1.332 0.072
H 0.430 -3.247 0.620
C 0.378 1.830 1.138
C -0.287 -2.591 0.130
H 0.889 2.784 1.267
H -1.549 2.553 -1.419
H -0.543 -2.958 -0.865
H 0.865 1.097 1.781
C -1.360 -2.354 2.187
H -0.674 -1.529 2.381
H -0.061 3.449 -1.703
O -1.513 -2.588 0.840
H -2.348 -2.177 2.601
H -1.464 -0.338 -0.416
H -0.505 2.125 -2.775
C -0.425 -0.409 -0.753
C -0.510 2.456 -1.736
Si 0.430 1.270 -0.641

Bonds of each atom but hydrogen, with their lengths:
F5: C16 1.383
C7: H1 1.092, H3 1.090, H6 1.090, Si25 1.863
O8: C11 1.389, C23 1.434
C10: H4 1.091, H12 1.090, H15 1.090, Si25 1.866
C11: O8 1.389, H9 1.088, H14 1.091, O19 1.417
C16: F5 1.383, H17 1.090, O19 1.376, H20 1.086
O19: C11 1.417, C16 1.376
C23: H2 1.097, O8 1.434, H21 1.095, Si25 1.887
C24: H13 1.091, H18 1.090, H22 1.090, Si25 1.868
Si25: C7 1.863, C10 1.866, C23 1.887, C24 1.868

SMILES: C[Si](C)(C)COCOCF

Atoms in the order of the SMILES: C7, Si25, C24, C10, C23, O8, C11, O19, C16, F5


21
C8H12O
H 2.787 -0.761 0.924
C -1.257 -1.855 0.152
C -0.283 0.212 -0.413
H -1.414 -2.525 -0.699
C -0.091 1.599 -0.881
C -1.033 2.666 -0.554
C -1.450 -0.425 -0.273
H 0.240 -1.667 1.694
H 1.310 -1.044 -1.058
H -1.951 -2.165 0.932
H -2.416 0.008 -0.490
C 0.889 -0.695 -0.106
O 0.220 2.579 0.128
C 0.207 -1.868 0.622
H 0.513 1.719 -1.775
H -1.896 2.430 0.055
H 2.445 0.797 0.165
H -1.133 3.514 -1.217
C 1.999 -0.040 0.702
H 0.707 -2.820 0.448
H 1.607 0.344 1.644

Bonds of each atom but hydrogen, with their lengths:
C2: H4 1.094, C7 1.504, H10 1.089, C14 1.538
C3: C5 1.476, C7 1.337, C12 1.513
C5: C3 1.476, C6 1.460, O13 1.441, H15 1.086
C6: C5 1.460, O13 1.429, H16 1.082, H18 1.081
C7: C2 1.504, C3 1.337, H11 1.081
C12: C3 1.513, H9 1.098, C14 1.540, C19 1.521
O13: C5 1.441, C6 1.429
C14: C2 1.538, H8 1.091, C12 1.540, H20 1.089
C19: H1 1.091, C12 1.521, H17 1.090, H21 1.090

Double bond: C3=C7

SMILES: C[C@H]1CCC=C1[C@H]1CO1

Atoms in the order of the SMILES: C19, C12, C14, C2, C7, C3, C5, C6, O13


17
C6H7N3O
C 1.050 0.617 -1.191
C -0.361 -0.507 0.512
O 0.575 -1.444 0.791
C -0.846 -1.328 2.512
C -1.258 -0.377 1.518
N -0.234 0.072 -0.745
N -1.239 0.975 -1.067
H 1.702 -0.174 -1.543
N -0.862 1.803 -1.912
H -2.094 0.296 1.540
C 0.263 -1.935 2.033
H 0.520 1.035 -3.264
H -1.313 -1.519 3.461
H 1.083 2.470 -2.390
H 1.536 1.164 -0.379
C 0.545 1.533 -2.294
H 0.931 -2.682 2.418

Bonds of each atom but hydrogen, with their lengths:
C1: N6 1.464, H8 1.084, H15 1.093, C16 1.520
C2: O3 1.353, C5 1.354, N6 1.390
O3: C2 1.353, C11 1.371
C4: C5 1.436, C11 1.352, H13 1.075
C5: C2 1.354, C4 1.436, H10 1.073
N6: C1 1.464, C2 1.390, N7 1.389
N7: N6 1.389, N9 1.242
N9: N7 1.242, C16 1.483
C11: O3 1.371, C4 1.352, H17 1.074
C16: C1 1.520, N9 1.483, H12 1.091, H14 1.085

Double bond: N7=N9
Aromatic bonds: C2:O3, C2:C5, O3:C11, C4:C5, C4:C11

SMILES: c1coc(N2CCN=N2)c1

Atoms in the order of the SMILES: C4, C11, O3, C2, N6, C1, C16, N9, N7, C5


30
C10H17NO2
C -0.605 -1.725 -1.440
H -2.256 -2.950 -2.020
C 1.519 -0.506 0.623
H -2.972 2.353 2.250
H -0.946 0.076 0.997
N -0.392 0.713 1.546
H -2.883 0.604 1.951
H 2.341 2.094 0.111
C -1.243 -2.741 -2.351
H -1.261 -2.356 -3.371
H 2.538 -0.252 -1.254
H 2.533 -0.714 0.962
C 1.023 0.813 1.238
C 1.501 -0.302 -0.915
C -0.992 1.599 2.375
H 1.251 1.561 -2.046
O -0.376 2.474 2.964
H 0.717 2.762 0.307
C 0.852 -1.425 -1.712
H 1.536 1.072 2.160
H 1.392 -2.366 -1.552
H 0.894 -1.340 0.941
H 0.942 -1.229 -2.786
H -0.656 -3.659 -2.365
O -1.242 -1.197 -0.551
H -2.697 1.253 3.594
C 1.277 1.845 0.135
C -2.483 1.426 2.542
H -0.199 1.023 -1.200
C 0.887 1.091 -1.133

Bonds of each atom but hydrogen, with their lengths:
C1: C9 1.506, C19 1.512, O25 1.214
C3: H12 1.089, C13 1.538, C14 1.552, H22 1.090
N6: H5 1.007, C13 1.452, C15 1.354
C9: C1 1.506, H2 1.086, H10 1.090, H24 1.090
C13: C3 1.538, N6 1.452, H20 1.086, C27 1.532
C14: C3 1.552, H11 1.092, C19 1.522, C30 1.538
C15: N6 1.354, O17 1.221, C28 1.510
O17: C15 1.221
C19: C1 1.512, C14 1.522, H21 1.097, H23 1.095
O25: C1 1.214
C27: H8 1.093, C13 1.532, H18 1.088, C30 1.526
C28: H4 1.088, H7 1.089, C15 1.510, H26 1.087
C30: C14 1.538, H16 1.089, C27 1.526, H29 1.090

Double bonds: C1=O25, C15=O17

SMILES: CC(=O)C[C@H]1CC[C@@H](NC(C)=O)C1

Atoms in the order of the SMILES: C9, C1, O25, C19, C14, C30, C27, C13, N6, C15, C28, O17, C3


17
C6H8O2S
C 2.153 -0.348 0.276
H 0.643 -1.351 -0.954
C 1.055 -0.353 -0.808
H 2.717 -1.267 0.422
C -1.271 0.101 0.206
H 1.325 0.734 2.090
C 1.075 0.006 1.325
C -2.088 0.585 -1.019
O -1.571 1.270 -1.865
H 0.656 -0.882 1.794
H -3.694 -0.591 0.077
H 0.272 1.536 -0.051
H 1.267 0.097 -1.773
H 2.848 0.476 0.125
C 0.172 0.476 0.172
S -3.770 0.074 -1.086
O -1.791 -0.564 1.071

Bonds of each atom but hydrogen, with their lengths:
C1: C3 1.543, H4 1.088, C7 1.545, H14 1.088
C3: C1 1.543, H2 1.090, H13 1.086, C15 1.558
C5: C8 1.550, C15 1.491, O17 1.209
C7: C1 1.545, H6 1.085, H10 1.088, C15 1.538
C8: C5 1.550, O9 1.205, S16 1.759
O9: C8 1.205
C15: C3 1.558, C5 1.491, C7 1.538, H12 1.088
S16: C8 1.759, H11 1.342
O17: C5 1.209

Double bonds: C5=O17, C8=O9

SMILES: O=C(S)C(=O)C1CCC1

Atoms in the order of the SMILES: O9, C8, S16, C5, O17, C15, C3, C1, C7